A distorted molecule, calculated positions (Å), relaxed positions (Å), forces (eV/Å, ±0.009) and work on the way back, half of force times distance (eV). Atoms in the order of the SMILES, hydrogens last

N#CC[C@H]1O[C@@H]1N

Positions:
N1 -0.61 3.21 0.85
C2 -0.42 2.29 0.09
C3 -0.28 1.29 -0.94
C4 -0.42 -0.05 -0.23
O5 -0.01 -1.20 -1.08
C6 0.65 -0.92 0.18
N7 0.49 -1.83 1.32
H8 0.77 1.28 -1.32
H9 -0.92 1.31 -1.74
H10 -1.45 -0.21 0.25
H11 1.65 -0.60 0.05
H12 1.13 -2.63 1.27
H13 -0.54 -2.15 1.40

Relaxed positions:
N1 -0.58 3.18 0.82
C2 -0.42 2.34 0.05
C3 -0.24 1.25 -0.91
C4 -0.47 -0.09 -0.27
O5 -0.04 -1.21 -1.05
C6 0.63 -0.91 0.21
N7 0.48 -1.78 1.30
H8 0.76 1.30 -1.33
H9 -0.95 1.39 -1.74
H10 -1.44 -0.22 0.20
H11 1.64 -0.55 0.08
H12 1.10 -2.58 1.23
H13 -0.47 -2.11 1.40

Forces:
N1 0.87 -4.10 -3.00
C2 -1.24 5.11 2.67
C3 3.30 -1.86 2.43
C4 -2.44 -0.79 -0.67
O5 -0.27 0.59 0.88
C6 -0.20 -1.52 1.25
N7 -1.65 0.07 -0.99
H8 -0.75 0.37 0.08
H9 -1.72 0.55 -1.63
H10 1.64 0.19 -0.63
H11 0.67 0.16 0.05
H12 -0.77 0.64 -0.12
H13 2.57 0.58 -0.31

Work:
N1 0.12
C2 0.07
C3 0.14
C4 0.09
O5 0.01
C6 0.01
N7 0.02
H8 0.01
H9 0.05
H10 0.02
H11 0.00
H12 0.03
H13 0.10

Sum of the work: 0.68 eV. Energy above the relaxed shape: 0.68 eV